Proton affinities of CS(=O)CC(=O)C(O)C(N)=O, calculated (gas phase, 298.15 K, ±0.02 eV)

ion formed: atom | proton affinity (eV)
CS(=O)CC(=O)C(O)C(N)=[OH+]: O | 9.558
CS(=[OH+])CC(=O)C(O)C(N)=O: O | 9.420